# Computed conformers (isolated molecules, atoms numbered as in the SMILES, hydrogens last, from a machine-learned potential, ±0.1 kcal/mol)

## CC(=O)c1cccc(-c2cccs2)c1

conformer: shape | relative energy (kcal/mol)
1: C1-C2-C4-C5 1°; C7-C8-C9-C10 -155° | 0.00
2: C1-C2-C4-C5 178°; C7-C8-C9-C10 -30° | 0.04

## CC(=O)c1cccc(C(F)(F)F)c1

1: C1-C2-C4-C5 -179°; C7-C8-C9-F10 -91° | 0.00
2: C1-C2-C4-C5 1°; C7-C8-C9-F10 -23° | 0.35

## CC(=O)c1cccc(C)c1

conformer: shape; relative energy (kcal/mol)
1: C1-C2-C4-C5 0°; 0.00
2: C1-C2-C4-C5 179°; 0.14